# Calculated geometry (isolated molecules, Å, at the energy minimum)

16
C5H7BrN2O
H -0.461 -1.607 1.408
H -2.309 -0.362 0.721
N 0.228 1.147 -0.178
H -2.217 -1.448 -0.494
N -1.738 -0.676 -0.053
O 1.426 0.059 1.425
C -0.427 -1.112 0.435
H -0.649 1.095 -0.674
H 1.088 -3.456 -2.037
C 0.901 2.374 -0.024
C 0.655 -2.789 -1.333
C 0.511 0.090 0.632
C 0.178 -2.032 -0.528
Br -0.001 3.577 1.261
H 1.886 2.207 0.390
H 0.928 2.934 -0.949

Structure: C#C[C@H](N)C(=O)NCBr

22
C7H10N2O3
C -0.663 1.627 1.334
H 0.264 -4.917 -3.066
H -0.465 3.801 2.785
H -1.960 0.411 0.162
C 0.534 -3.966 -2.679
C -0.010 -0.716 -1.415
O -1.626 2.487 1.673
C -1.374 3.214 2.883
O -0.936 -0.661 -2.203
H 1.795 -1.037 -2.433
H -1.143 1.664 -0.740
H 3.002 -1.991 -0.764
N 2.071 -1.708 -0.493
C -1.003 0.922 0.048
O 0.343 1.446 1.972
H -1.269 2.528 3.719
N 0.048 0.001 -0.278
H 0.867 -0.056 0.308
C 1.227 -1.589 -1.681
H -2.235 3.857 3.019
H 1.711 -2.441 0.106
C 0.823 -2.875 -2.258

Structure: C#C[C@H](N)C(=O)NCC(=O)OC

25
C8H14N2O
H 1.284 -1.115 1.118
H -0.046 -1.633 -0.931
C 1.619 -1.776 -2.272
H 1.876 -2.585 0.351
C -1.307 0.930 -0.099
H 2.606 -1.333 -2.418
C -0.394 1.645 3.247
C -1.123 1.664 2.288
H 1.750 -2.854 -2.179
H 0.218 0.499 -2.133
H 1.025 -1.583 -3.165
C 0.951 -1.199 -1.031
O -2.007 0.456 -0.979
C 0.769 0.306 -1.214
N 0.039 0.938 -0.132
H 0.228 1.642 4.108
H -3.180 0.227 1.888
C -1.972 1.648 1.097
H -3.731 0.892 0.517
H 0.524 1.234 0.697
N -3.289 1.110 1.404
H 2.760 -1.075 0.145
H 1.744 0.790 -1.290
C 1.760 -1.510 0.220
H -2.103 2.682 0.764

Structure: C#C[C@H](N)C(=O)NCC(C)C